Conformers of C/N=C/CF, computed (isolated molecules, atoms numbered as in the SMILES, hydrogens last, machine-learned potential, ±0.4 kJ/mol)

conformer  shape              ΔE (kJ/mol)
1          N2-C3-C4-F5 -138°  0.0
2          N2-C3-C4-F5 0°     9.0